**Geometry (computed, isolated molecules, Å, at the energy minimum)**

39
C12H19BN4O2S
H 1.45 -1.48 2.03
H -0.81 -0.66 -1.83
S -6.50 5.22 -0.76
C 1.14 -2.35 1.45
C 0.70 -1.88 0.07
H 0.48 -2.76 -0.54
H 2.79 -0.32 1.03
H 1.11 1.04 -0.20
N -0.56 -1.11 0.19
H -3.92 5.36 1.46
H -2.64 0.41 -2.22
H 1.20 0.76 -1.95
O -3.36 2.03 -1.24
C 3.96 -1.92 0.14
O -2.33 3.11 0.65
H 3.99 -4.05 0.33
C 1.72 -0.98 -0.70
H 3.56 0.11 -0.47
C 2.26 -3.40 1.42
H 1.81 -4.39 1.36
H 4.59 -1.96 -0.75
H -1.69 2.39 0.51
C -4.62 5.12 0.67
H 4.63 -1.79 0.99
C -0.52 -0.14 -0.91
C 0.94 0.30 -0.99
H 2.81 -3.36 2.36
C -4.49 4.04 -0.24
C -2.43 1.07 -1.38
N -5.70 5.87 0.50
B -3.31 3.01 -0.26
H 1.96 -1.47 -1.65
H -0.54 -0.58 1.05
C 3.03 -0.70 0.04
N -5.50 3.99 -1.11
N -1.42 0.95 -0.62
H 2.70 -3.45 -0.68
H 0.27 -2.77 1.96
C 3.24 -3.26 0.25
SMILES: OB(O/C=N/[C@H]1C[C@H]2CCCCC[C@H]2N1)c1cnsn1

39
C12H19BN4O2S
C -1.04 2.23 0.32
H -1.11 -2.01 -2.73
H 0.95 -2.57 1.30
H -1.37 -0.07 -1.86
H 1.07 3.39 0.36
C -0.58 -1.58 -0.71
C 1.27 -0.21 -0.11
H -1.92 1.60 0.23
H -0.97 -1.86 0.28
C -1.20 -2.49 -1.76
B -0.32 4.33 1.25
N -0.93 -0.17 -0.95
H 1.38 -1.76 -1.61
O -1.29 3.37 0.99
H 2.30 0.10 -0.28
C -0.59 -3.90 -1.86
C 0.10 6.65 2.45
C 0.26 0.66 -0.85
H 1.06 -0.15 0.96
S -2.04 7.17 3.31
O 0.96 4.24 0.85
N 0.09 1.94 -0.16
H 1.94 -4.31 -1.00
H 0.27 -3.87 -2.53
H -1.32 -4.54 -2.34
H 0.66 0.92 -1.84
H -0.84 -4.29 0.27
C 1.47 -2.70 0.34
H 1.63 -4.80 0.66
N -2.01 5.77 2.50
H -0.16 -5.62 -0.65
C -0.13 -4.53 -0.54
N -0.48 7.61 3.15
C 0.95 -1.62 -0.61
H -2.27 -2.57 -1.55
H 1.15 6.72 2.22
C 1.29 -4.14 -0.14
H 2.53 -2.53 0.54
C -0.76 5.59 2.07
SMILES: OB(O/C=N/[C@H]1C[C@H]2CCCCC[C@@H]2N1)c1cnsn1

27
C7H16NOPS
C 2.43 -1.19 2.09
H 1.46 -1.60 2.37
H -2.58 1.62 1.22
H 1.16 -2.17 -0.09
P -2.82 0.19 -0.71
C -2.79 1.69 -1.76
C -1.48 -0.77 -1.52
H 3.18 -1.98 2.18
H 2.17 -1.29 -1.25
C 1.72 0.50 0.55
H -1.99 -0.02 1.55
C 2.14 -1.72 -0.25
N 2.45 -0.69 0.73
H 1.82 0.88 -0.46
H -1.22 -1.63 -0.91
C -0.56 1.26 0.65
H -1.87 -1.13 -2.47
H 2.69 -0.39 2.78
H 2.90 -2.50 -0.19
H -3.20 1.41 -2.74
H 2.03 1.27 1.26
C -1.96 0.80 0.84
S -0.14 2.81 0.28
H -0.59 -0.17 -1.70
H -3.44 2.45 -1.34
O 0.29 0.25 0.78
H -1.80 2.11 -1.89
SMILES: CN(C)COC(=S)CP(C)C